## Enthalpies of isomers (computed, gas phase, 298.15 K)

### C8H13NO2 (±0.2 kcal/mol)

isomer: enthalpy above the lowest of these (kcal/mol)
- C1C[C@H]2CO[C@@H]3NCO[C@]23C1: 0.0
- C1C[C@H]2CO[C@H]3NCO[C@@]23C1: 9.4
- C1C[C@H]2CO[C@H]3NCO[C@]23C1: 22.6
- C1C[C@H]2CO[C@@H]3NCO[C@@]23C1: 65.6

### C15H23NO2S (±0.8 kcal/mol)

- O=C(CCOC1CCCCCCC1)Nc1cccs1: 0.0
- CO[C@H]1CCC[C@H](N(C)c2csc3c2CCCC3)O1: 6.9
- C#C[C@]12CCOC[C@@H](NC(C)=O)C[C@@H]1CCSCC2: 35.4
- C=Cc1onc(O[C@H]2CCCCS[C@@H]2CC)c1CC: 37.9
- C#CN1CCCC[C@H]1C(=O)C[C@@H]1SCC[C@@H]1CCO: 43.6
- C=C[C@]12[C@@H](/C=N/O)CO[C@H]1CCC[C@H]1CCSC[C@@H]12: 50.4

### C10H22NOP (±0.2 kcal/mol)

- CO/C(CC(C)(C)C)=N/CP(C)C: 0.0
- CO/C(CC(C)(C)C)=N\CP(C)C: 4.4

### C6H4F4O2 (±0.2 kcal/mol)

- C=C/C=C(\F)C(=O)OC(F)(F)F: 0.0
- C=C/C=C(/F)C(=O)OC(F)(F)F: 1.8